Computed electron affinities of radicals (gas phase, 298.15 K, machine-learned potential, ±0.5 kcal/mol)

radical: anion | electron affinity (kcal/mol)
CN(C)CC=NCC[O]: CN(C)CC=NCC[O-] | 45.0
[CH2]C(=O)CCC(=O)OO: [CH2-]C(=O)CCC(=O)OO | 51.7
CC(=O)[CH]CC(=O)OO: CC(=O)[CH-]CC(=O)OO | 52.0
CC(=O)C[CH]C(=O)OO: CC(=O)C[CH-]C(=O)OO | 52.3
CC(=O)CCC(=O)O[O]: CC(=O)CCC(=O)O[O-] | 59.4
CC([O])(C#N)CN: CC([O-])(C#N)CN | 69.6
C=CN(C)[CH]S(C)=O: C=CN(C)[CH-]S(C)=O | 36.5
[CH2]S(=O)CN(C)C=C: C=CN(C)CS([CH2-])=O | 44.2
C=C(C)[CH]C(=O)CF: C=C(C)[CH-]C(=O)CF | 47.8
C=C(C)CC(=O)[CH]F: C=C(C)CC(=O)[CH-]F | 42.4
C1=CNC=C[N]1: C1=CNC=C[N-]1 | 10.0
[NH]CCCCBr: [NH-]CCCCBr | 25.4
[NH]CC(O)N=O: [NH-]CC(O)N=O | 44.6
N#C[CH]CC(=S)OCN: N#C[CH-]CC(=S)OCN | 50.4
[C]#CCCC=O: [C-]#CCCC=O | 72.7
C#CC[CH]C=O: C#CC[CH-]C=O | 45.8